Enthalpies of homolysis (computed, gas phase, 298.15 K, some bonds left out, ±2 kJ/mol)

C=CC(CN)S(C)=O:

bond: radicals formed | enthalpy of homolysis (kJ/mol)
C-C: [CH]=C + CS(=O)[CH]CN | 415.5
C-C: C=C[CH]S(C)=O + [CH2]N | 289.2
C-N: [CH2]C(C=C)S(C)=O + [NH2] | 357.4
C-S: C=C[CH]CN + C[S]=O | 174.1
C-S: C=CC(CN)[S]=O + [CH3] | 228.7
C-H: [CH]=CC(CN)S(C)=O + [H] | 466.5
C-H: C=[C]C(CN)S(C)=O + [H] | 454.2
C-H: C=C[C](CN)S(C)=O + [H] | 356.4
C-H: C=CC([CH]N)S(C)=O + [H] | 370.9
N-H: C=CC(C[NH])S(C)=O + [H] | 422.9
C-H: [CH2]S(=O)C(C=C)CN + [H] | 423.2

C=CC(COC)S(C)=O:

C-C: [CH]=C + COC[CH]S(C)=O | 423.5
C-C: C=C[CH]S(C)=O + [CH2]OC | 304.1
C-O: [CH2]C(C=C)S(C)=O + C[O] | 355.2
C-O: C=CC(C[O])S(C)=O + [CH3] | 353.5
C-S: C=C[CH]COC + C[S]=O | 172.3
C-S: C=CC(COC)[S]=O + [CH3] | 229.5
C-H: [CH]=CC(COC)S(C)=O + [H] | 465.1
C-H: C=[C]C(COC)S(C)=O + [H] | 453.5
C-H: C=C[C](COC)S(C)=O + [H] | 359.0
C-H: C=CC([CH]OC)S(C)=O + [H] | 390.6
C-H: [CH2]OCC(C=C)S(C)=O + [H] | 405.4
C-H: [CH2]S(=O)C(C=C)COC + [H] | 425.1

C=CC(N(C)C)S(C)=O:

C-C: [CH]=C + CN(C)[CH]S(C)=O | 375.2
C-N: C=C[CH]S(C)=O + C[N]C | 265.8
C-N: C=CC([N]C)S(C)=O + [CH3] | 313.7
C-S: C=C[CH]N(C)C + C[S]=O | 132.8
C-S: C=CC([S]=O)N(C)C + [CH3] | 226.5
C-H: [CH]=CC(N(C)C)S(C)=O + [H] | 463.9
C-H: C=[C]C(N(C)C)S(C)=O + [H] | 449.1
C-H: C=C[C](N(C)C)S(C)=O + [H] | 340.6
C-H: [CH2]N(C)C(C=C)S(C)=O + [H] | 389.4

C=CC(N)S(C)=O:

C-C: [CH]=C + CS(=O)[CH]N | 387.1
C-N: C=C[CH]S(C)=O + [NH2] | 312.0
C-S: C=C[CH]N + C[S]=O | 146.2
C-S: C=CC(N)[S]=O + [CH3] | 232.5
C-H: [CH]=CC(N)S(C)=O + [H] | 467.4
C-H: C=[C]C(N)S(C)=O + [H] | 457.8
C-H: C=C[C](N)S(C)=O + [H] | 324.9
N-H: C=CC([NH])S(C)=O + [H] | 425.2
C-H: [CH2]S(=O)C(N)C=C + [H] | 418.4